# Conformers (computed, gas phase, atoms numbered as in the SMILES, hydrogens last, ±0.4 kJ/mol)

## c1ccc([C@@H]2O[C@@H]2c2ccco2)cc1

| conformer | shape | relative energy (kJ/mol) |
| --- | --- | --- |
| 1 | C3-C4-C5-O6 177°; O6-C7-C8-C9 -1° | 0.00 |
| 2 | C3-C4-C5-O6 180°; O6-C7-C8-C9 -92° | 0.85 |

## c1ccc(C[C@@H]2O[C@@H]2C2CC2)cc1

| conformer | shape | relative energy (kJ/mol) |
| --- | --- | --- |
| 1 | C3-C4-C5-C6 100°; C4-C5-C6-O7 167°; O7-C8-C9-C10 101° | 0.00 |
| 2 | C3-C4-C5-C6 84°; C4-C5-C6-O7 165°; O7-C8-C9-C10 -10° | 0.13 |
| 3 | C3-C4-C5-C6 -99°; C4-C5-C6-O7 161°; O7-C8-C9-C10 -11° | 0.29 |
| 4 | C3-C4-C5-C6 90°; C4-C5-C6-O7 165°; O7-C8-C9-C10 102° | 0.40 |

## c1ccc(C[C@@H]2O[C@H]2C2CC2)cc1

| conformer | shape | relative energy (kJ/mol) |
| --- | --- | --- |
| 1 | C3-C4-C5-C6 65°; C4-C5-C6-O7 -80°; O7-C8-C9-C10 -47° | 0.00 |
| 2 | C3-C4-C5-C6 86°; C4-C5-C6-O7 163°; O7-C8-C9-C10 23° | 0.24 |
| 3 | C3-C4-C5-C6 90°; C4-C5-C6-O7 166°; O7-C8-C9-C10 -46° | 0.25 |
| 4 | C3-C4-C5-C6 61°; C4-C5-C6-O7 -80°; O7-C8-C9-C10 -99° | 2.90 |
| 5 | C3-C4-C5-C6 87°; C4-C5-C6-O7 160°; O7-C8-C9-C10 134° | 4.22 |